# Enthalpies of isomers, computed (isolated molecules, 298.15 K)

## C15H20N6O2S (±0.04 eV)

isomer	relative enthalpy (eV)
CC(=O)N[C@H]1CN(CNc2ccnc(C#N)c2)[C@@]2(CN)SCO[C@@H]12	0.000
NN[C@H]1C[C@H](S)C[C@@H](C(=O)Nc2ccc3c(/C=N\O)[nH]nc3c2)C1	1.656
C#Cn1ccc(S(=O)(=O)CN(C)CNc2cc(N)ncc2CN)c1	2.480

## C9H14O2 (±0.009 eV)

isomer	relative enthalpy (eV)
CC(=O)O/C=C\C=C\C(C)C	0.000
CC(=O)O/C=C/C=C/C(C)C	0.009
CC(=O)O/C=C\C=C/C(C)C	0.053
CC(=O)O/C=C/C=C\C(C)C	0.057

## C16H24N2OS3 (±0.014 eV)

isomer	relative enthalpy (eV)
OCC[C@]1([C@@H](Cc2ccccc2)NC2CSSC2)CCNS1	0.000
OCC[C@]1([C@H](Cc2ccccc2)NC2CSSC2)CCNS1	0.172